## Isomers (computed, isolated molecules, 298.15 K)

### C16H21N5 (±0.04 eV)

isomer	ΔH relative to the lowest isomer listed (eV)
CN[C@@H]1CCNC[C@@H](/C=N/c2ccc3nccnc3c2)C1	0.424
c1nc2c(/N=N/C3CCNCC3)cc3c(c2[nH]1)CCCC3	0.000

### C12H20OS (±0.01 eV)

isomer	ΔH relative to the lowest isomer listed (eV)
C1CCC[C@@]23OCC[C@H]2SC[C@H]3CC1	0.516
C1CCC[C@@]23OCC[C@@H]2SC[C@@H]3CC1	0.000
C1CCC[C@@]23OCC[C@H]2SC[C@@H]3CC1	0.707
C1CCC[C@@]23OCC[C@@H]2SC[C@H]3CC1	0.026